# Calculated bond lengths and angles (gas phase, atoms numbered as in the SMILES, hydrogens last)

## COC(=O)[C@@H]1CCN(Br)C1

| bond | length (Å) |
| --- | --- |
| C1-O2 | 1.433 |
| O2-C3 | 1.343 |
| C3=O4 | 1.204 |
| C3-C5 | 1.507 |
| C5-C6 | 1.543 |
| C6-C7 | 1.527 |
| C7-N8 | 1.469 |
| N8-Br9 | 1.889 |
| N8-C10 | 1.465 |
| C10-C5 | 1.541 |
| C1-H11 | 1.083 |
| C1-H12 | 1.086 |
| C1-H13 | 1.087 |
| C5-H14 | 1.088 |
| C6-H15 | 1.087 |
| C6-H16 | 1.087 |
| C7-H17 | 1.086 |
| C7-H18 | 1.096 |
| C10-H19 | 1.086 |
| C10-H20 | 1.097 |

| angle | value (degrees) |
| --- | --- |
| C1-O2-C3 | 114.5 |
| O2-C3-O4 | 123.5 |
| O2-C3-C5 | 110.5 |
| O4-C3-C5 | 126.0 |
| C3-C5-C6 | 113.6 |
| C3-C5-C10 | 109.8 |
| C6-C5-C10 | 104.5 |
| C5-C6-C7 | 104.4 |
| C6-C7-N8 | 101.2 |
| C7-N8-Br9 | 110.9 |
| C7-N8-C10 | 103.7 |
| Br9-N8-C10 | 110.2 |
| N8-C10-C5 | 101.3 |

## COC(=O)[C@@H]1CCN(C(=O)O)C1

| bond | length (Å) |
| --- | --- |
| C1-O2 | 1.433 |
| O2-C3 | 1.340 |
| C3=O4 | 1.205 |
| C3-C5 | 1.513 |
| C5-C6 | 1.528 |
| C6-C7 | 1.528 |
| C7-N8 | 1.463 |
| N8-C9 | 1.343 |
| C9=O10 | 1.214 |
| C9-O11 | 1.357 |
| N8-C12 | 1.455 |
| C12-C5 | 1.532 |
| C1-H13 | 1.083 |
| C1-H14 | 1.087 |
| C1-H15 | 1.086 |
| C5-H16 | 1.089 |
| C6-H17 | 1.086 |
| C6-H18 | 1.089 |
| C7-H19 | 1.087 |
| C7-H20 | 1.089 |
| O11-H21 | 0.963 |
| C12-H22 | 1.092 |
| C12-H23 | 1.087 |

| angle | value (degrees) |
| --- | --- |
| C1-O2-C3 | 114.6 |
| O2-C3-O4 | 123.6 |
| O2-C3-C5 | 110.9 |
| O4-C3-C5 | 125.5 |
| C3-C5-C6 | 111.3 |
| C3-C5-C12 | 110.6 |
| C6-C5-C12 | 102.9 |
| C5-C6-C7 | 104.0 |
| C6-C7-N8 | 102.7 |
| C7-N8-C9 | 125.5 |
| C7-N8-C12 | 113.6 |
| C9-N8-C12 | 120.7 |
| N8-C9-O10 | 125.6 |
| N8-C9-O11 | 111.5 |

## COC(=O)[C@@H]1CCN(C(C)(C)C)C1

| bond | length (Å) |
| --- | --- |
| C1-O2 | 1.431 |
| O2-C3 | 1.346 |
| C3=O4 | 1.205 |
| C3-C5 | 1.505 |
| C5-C6 | 1.537 |
| C6-C7 | 1.527 |
| C7-N8 | 1.461 |
| N8-C9 | 1.475 |
| C9-C10 | 1.533 |
| C9-C11 | 1.527 |
| C9-C12 | 1.526 |
| N8-C13 | 1.456 |
| C13-C5 | 1.542 |
| C1-H14 | 1.084 |
| C1-H15 | 1.087 |
| C1-H16 | 1.087 |
| C5-H17 | 1.088 |
| C6-H18 | 1.088 |
| C6-H19 | 1.087 |
| C7-H20 | 1.100 |
| C7-H21 | 1.087 |
| C10-H22 | 1.089 |
| C10-H23 | 1.090 |
| C10-H24 | 1.090 |
| C11-H25 | 1.089 |
| C11-H26 | 1.090 |
| C11-H27 | 1.090 |
| C12-H28 | 1.089 |
| C12-H29 | 1.090 |
| C12-H30 | 1.090 |
| C13-H31 | 1.086 |
| C13-H32 | 1.102 |

| angle | value (degrees) |
| --- | --- |
| C1-O2-C3 | 114.5 |
| O2-C3-O4 | 123.1 |
| O2-C3-C5 | 110.5 |
| O4-C3-C5 | 126.4 |
| C3-C5-C6 | 114.0 |
| C3-C5-C13 | 110.0 |
| C6-C5-C13 | 104.4 |
| C5-C6-C7 | 104.2 |
| C6-C7-N8 | 103.1 |
| C7-N8-C9 | 116.9 |
| C7-N8-C13 | 103.8 |
| C9-N8-C13 | 116.2 |
| N8-C9-C10 | 113.7 |
| N8-C9-C11 | 108.1 |

## COC(=O)[C@@H]1CCN(C(F)(F)F)C1

| bond | length (Å) |
| --- | --- |
| C1-O2 | 1.433 |
| O2-C3 | 1.342 |
| C3=O4 | 1.204 |
| C3-C5 | 1.508 |
| C5-C6 | 1.538 |
| C6-C7 | 1.522 |
| C7-N8 | 1.467 |
| N8-C9 | 1.396 |
| C9-F10 | 1.333 |
| C9-F11 | 1.332 |
| C9-F12 | 1.355 |
| N8-C13 | 1.465 |
| C13-C5 | 1.545 |
| C1-H14 | 1.087 |
| C1-H15 | 1.086 |
| C1-H16 | 1.083 |
| C5-H17 | 1.088 |
| C6-H18 | 1.086 |
| C6-H19 | 1.087 |
| C7-H20 | 1.095 |
| C7-H21 | 1.086 |
| C13-H22 | 1.085 |
| C13-H23 | 1.096 |

| angle | value (degrees) |
| --- | --- |
| C1-O2-C3 | 114.6 |
| O2-C3-O4 | 123.6 |
| O2-C3-C5 | 110.4 |
| O4-C3-C5 | 126.0 |
| C3-C5-C6 | 113.3 |
| C3-C5-C13 | 109.4 |
| C6-C5-C13 | 105.3 |
| C5-C6-C7 | 104.5 |
| C6-C7-N8 | 101.7 |
| C7-N8-C9 | 115.5 |
| C7-N8-C13 | 105.8 |
| C9-N8-C13 | 114.7 |
| N8-C9-F10 | 110.6 |
| N8-C9-F11 | 110.7 |

## COC(=O)[C@@H]1CCN(C(N)=O)C1

| bond | length (Å) |
| --- | --- |
| C1-O2 | 1.433 |
| O2-C3 | 1.340 |
| C3=O4 | 1.206 |
| C3-C5 | 1.511 |
| C5-C6 | 1.527 |
| C6-C7 | 1.530 |
| C7-N8 | 1.459 |
| N8-C9 | 1.359 |
| C9-N10 | 1.386 |
| C9=O11 | 1.220 |
| N8-C12 | 1.454 |
| C12-C5 | 1.532 |
| C1-H13 | 1.083 |
| C1-H14 | 1.087 |
| C1-H15 | 1.087 |
| C5-H16 | 1.088 |
| C6-H17 | 1.086 |
| C6-H18 | 1.089 |
| C7-H19 | 1.090 |
| C7-H20 | 1.092 |
| N10-H21 | 1.005 |
| N10-H22 | 1.005 |
| C12-H23 | 1.093 |
| C12-H24 | 1.086 |

| angle | value (degrees) |
| --- | --- |
| C1-O2-C3 | 114.6 |
| O2-C3-O4 | 123.5 |
| O2-C3-C5 | 111.1 |
| O4-C3-C5 | 125.4 |
| C3-C5-C6 | 111.2 |
| C3-C5-C12 | 110.3 |
| C6-C5-C12 | 102.7 |
| C5-C6-C7 | 103.9 |
| C6-C7-N8 | 103.2 |
| C7-N8-C9 | 125.9 |
| C7-N8-C12 | 113.2 |
| C9-N8-C12 | 120.0 |
| N8-C9-N10 | 114.9 |
| N8-C9-O11 | 122.7 |

## COC(=O)[C@@H]1CCN(C2CC2)C1

| bond | length (Å) |
| --- | --- |
| C1-O2 | 1.432 |
| O2-C3 | 1.345 |
| C3=O4 | 1.205 |
| C3-C5 | 1.506 |
| C5-C6 | 1.541 |
| C6-C7 | 1.525 |
| C7-N8 | 1.460 |
| N8-C9 | 1.428 |
| C9-C10 | 1.497 |
| C10-C11 | 1.507 |
| N8-C12 | 1.456 |
| C12-C5 | 1.543 |
| C11-C9 | 1.498 |
| C1-H13 | 1.087 |
| C1-H14 | 1.084 |
| C1-H15 | 1.087 |
| C5-H16 | 1.088 |
| C6-H17 | 1.088 |
| C6-H18 | 1.087 |
| C7-H19 | 1.101 |
| C7-H20 | 1.088 |
| C9-H21 | 1.091 |
| C10-H22 | 1.079 |
| C10-H23 | 1.079 |
| C11-H24 | 1.079 |
| C11-H25 | 1.079 |
| C12-H26 | 1.103 |
| C12-H27 | 1.088 |

| angle | value (degrees) |
| --- | --- |
| C1-O2-C3 | 114.4 |
| O2-C3-O4 | 123.1 |
| O2-C3-C5 | 110.7 |
| O4-C3-C5 | 126.2 |
| C3-C5-C6 | 113.6 |
| C3-C5-C12 | 110.0 |
| C6-C5-C12 | 104.4 |
| C5-C6-C7 | 104.1 |
| C6-C7-N8 | 102.9 |
| C7-N8-C9 | 113.9 |
| C7-N8-C12 | 104.1 |
| C9-N8-C12 | 113.1 |
| N8-C9-C10 | 117.4 |
| N8-C9-C11 | 117.5 |